Bond dissociation enthalpies (calculated, gas phase, 298.15 K, ±2 kJ/mol):

NCCOC(=O)CCF

bond	radicals formed	bond dissociation enthalpy (kJ/mol)
C-N	[NH2] + [CH2]COC(=O)CCF	365
C-C	[CH2]N + [CH2]OC(=O)CCF	349
C-O	[CH2]CN + [O]C(=O)CCF	383
C-O	NCC[O] + O=[C]CCF	422
C-C	NCCO[C]=O + [CH2]CF	391
C-C	[CH2]C(=O)OCCN + [CH2]F	368
C-F	[CH2]CC(=O)OCCN + [F]	470
N-H	[NH]CCOC(=O)CCF + [H]	421
C-H	N[CH]COC(=O)CCF + [H]	375
C-H	NC[CH]OC(=O)CCF + [H]	414
C-H	NCCOC(=O)[CH]CF + [H]	402
C-H	NCCOC(=O)C[CH]F + [H]	422

CC=CC[N+](=O)[O-]

bond	radicals formed	bond dissociation enthalpy (kJ/mol)
C-C	[CH3] + [CH]=CC[N+](=O)[O-]	431
C-C	[CH]=CC + [CH2][N+](=O)[O-]	424
C-H	[CH2]C=CC[N+](=O)[O-] + [H]	367
C-H	C[C]=CC[N+](=O)[O-] + [H]	454
C-H	CC=[C]C[N+](=O)[O-] + [H]	465
C-H	CC=C[CH][N+](=O)[O-] + [H]	348
C-N	[CH2]C=CC + O=[N+][O-]	195

N#CC1CC(=O)NC1=O

bond	radicals formed	bond dissociation enthalpy (kJ/mol)
C-C	[C]#N + O=C1[CH]CC(=O)N1	454
C-H	N#C[C]1CC(=O)NC1=O + [H]	366
C-H	N#CC1[CH]C(=O)NC1=O + [H]	406
N-H	N#CC1CC(=O)[N]C1=O + [H]	518